Interaction energies (computed, isolated molecules, molecules kept rigid in the shapes that they have in contact, zero with the same shapes far apart, ±0.4 kJ/mol)

CCCN=C=O and ClC(Cl)Cl, N···H:

distance (Å): interaction energy (kJ/mol)
1.86: -7.4
2.06: -16.2
2.26: -18.2
2.46: -17.1
2.66: -14.9
2.96: -11.2
3.26: -8.2
3.76: -4.7
4.26: -2.8
5.26: -1.1
6.26: -0.5
8.26: -0.1

C=CC/C=N/N and CC#N, N···C:

2.83: -17.3
3.03: -25.7
3.23: -27.7
3.43: -26.6
3.63: -24.2
3.93: -19.9
4.23: -16.0
4.73: -10.9
5.23: -7.4
6.23: -3.5
7.23: -1.9
9.23: -0.7

C=NCCC and c1ccsc1, C···S:

3.47: -7.7
3.67: -13.9
3.87: -15.4
4.07: -14.6
4.27: -12.9
4.57: -10.0
4.87: -7.4
5.37: -4.5
5.87: -2.7
6.87: -1.1
7.87: -0.5
9.87: -0.1

CBr and NO, Br···H:

2.38: -5.7
2.58: -13.9
2.78: -15.6
2.98: -14.6
3.18: -12.6
3.48: -9.5
3.78: -6.9
4.28: -4.1
4.78: -2.6
5.78: -1.1
6.78: -0.6
8.78: -0.2

C[P@@H]C(F)F and CNC, P···N:

2.89: -13.7
3.09: -20.8
3.29: -22.5
3.49: -21.5
3.69: -19.4
3.99: -15.6
4.29: -12.1
4.79: -7.8
5.29: -5.0
6.29: -2.3
7.29: -1.1
9.29: -0.4

N/C=C/CN and CC(C)=O, C···C:

2.96: -19.8
3.16: -28.2
3.36: -30.3
3.56: -29.1
3.76: -26.3
4.06: -21.3
4.36: -16.6
4.86: -10.6
5.36: -6.8
6.36: -3.0
7.36: -1.5
9.36: -0.6